Bond dissociation enthalpy by substituent (calculated, isolated molecules, 298.15 K, ±0.018 eV)

substituent                molecule                      product                               bond dissociation enthalpy (eV)
2-furyl                    C1=CC(c2ccco2)C=CC1           C1=C[C](c2ccco2)C=CC1 + [H]           2.871
2-thienyl                  C1=CC(c2cccs2)C=CC1           C1=C[C](c2cccs2)C=CC1 + [H]           2.926
formyl                     O=CC1C=CCC=C1                 O=C[C]1C=CCC=C1 + [H]                 2.930
carboxy                    O=C(O)C1C=CCC=C1              O=C(O)[C]1C=CCC=C1 + [H]              2.991
methoxycarbonyl            COC(=O)C1C=CCC=C1             COC(=O)[C]1C=CCC=C1 + [H]             3.001
isopropenyl                C=C(C)C1C=CCC=C1              C=C(C)[C]1C=CCC=C1 + [H]              3.025
4-cyanophenyl              N#Cc1ccc(C2C=CCC=C2)cc1       N#Cc1ccc([C]2C=CCC=C2)cc1 + [H]       3.033
4-(trifluoromethyl)phenyl  FC(F)(F)c1ccc(C2C=CCC=C2)cc1  FC(F)(F)c1ccc([C]2C=CCC=C2)cc1 + [H]  3.048
4-fluorophenyl             Fc1ccc(C2C=CCC=C2)cc1         Fc1ccc([C]2C=CCC=C2)cc1 + [H]         3.058
dihydroxyboryl             OB(O)C1C=CCC=C1               OB(O)[C]1C=CCC=C1 + [H]               3.111
cyclopropyl                C1=CC(C2CC2)C=CC1             C1=C[C](C2CC2)C=CC1 + [H]             3.195
2-hydroxyethyl             OCCC1C=CCC=C1                 OCC[C]1C=CCC=C1 + [H]                 3.205
mercapto                   SC1C=CCC=C1                   S[C]1C=CCC=C1 + [H]                   3.226
methyl                     CC1C=CCC=C1                   C[C]1C=CCC=C1 + [H]                   3.226
cyclobutyl                 C1=CC(C2CCC2)C=CC1            C1=C[C](C2CCC2)C=CC1 + [H]            3.237
methylthio                 CSC1C=CCC=C1                  CS[C]1C=CCC=C1 + [H]                  3.264
hydroxymethyl              OCC1C=CCC=C1                  OC[C]1C=CCC=C1 + [H]                  3.275
propargyl                  C#CCC1C=CCC=C1                C#CC[C]1C=CCC=C1 + [H]                3.286
tert-butyl                 CC(C)(C)C1C=CCC=C1            CC(C)(C)[C]1C=CCC=C1 + [H]            3.307
methylsulfinyl             CS(=O)C1C=CCC=C1              CS(=O)[C]1C=CCC=C1 + [H]              3.343

substituent   molecule              product                      bond dissociation enthalpy (eV)
H             O=CCC(=O)S            [CH2]C=O + O=[C]S            3.120
oxiranyl      O=C(S)CC(=O)C1CO1     O=[C]S + [CH2]C(=O)C1CO1     3.162
chloromethyl  O=C(S)CC(=O)CCl       O=[C]S + [CH2]C(=O)CCl       3.187
methyl        CC(=O)CC(=O)S         [CH2]C(C)=O + O=[C]S         3.196
hydroxy       O=C(O)CC(=O)S         [CH2]C(=O)O + O=[C]S         3.197
phenyl        O=C(S)CC(=O)c1ccccc1  O=[C]S + [CH2]C(=O)c1ccccc1  3.233
methoxy       COC(=O)CC(=O)S        [CH2]C(=O)OC + O=[C]S        3.240

substituent      molecule         product                   bond dissociation enthalpy (eV)
H                COCCl            CO[CH]Cl + [H]            4.176
ethyl            CCCOCCl          CCCO[CH]Cl + [H]          4.176
benzyl           ClCOCCc1ccccc1   Cl[CH]OCCc1ccccc1 + [H]   4.182
acetyl           CC(=O)COCCl      CC(=O)CO[CH]Cl + [H]      4.199
hydroxymethyl    OCCOCCl          OCCO[CH]Cl + [H]          4.202
phenyl           ClCOCc1ccccc1    Cl[CH]OCc1ccccc1 + [H]    4.203
formyl           O=CCOCCl         O=CCO[CH]Cl + [H]         4.204
trifluoromethyl  FC(F)(F)COCCl    FC(F)(F)CO[CH]Cl + [H]    4.206
vinyl            C=CCOCCl         C=CCO[CH]Cl + [H]         4.207
mercapto         SCOCCl           SCO[CH]Cl + [H]           4.210
hydroxy          OCOCCl           OCO[CH]Cl + [H]           4.213
ethynyl          C#CCOCCl         C#CCO[CH]Cl + [H]         4.231
methoxy          COCOCCl          COCO[CH]Cl + [H]          4.234
carboxy          O=C(O)COCCl      O=C(O)CO[CH]Cl + [H]      4.242
phenoxy          ClCOCOc1ccccc1   Cl[CH]OCOc1ccccc1 + [H]   4.254
acetoxy          CC(=O)OCOCCl     CC(=O)OCO[CH]Cl + [H]     4.255
chloro           ClCOCCl          Cl[CH]OCCl + [H]          4.256
methoxycarbonyl  COC(=O)COCCl     COC(=O)CO[CH]Cl + [H]     4.262
fluoro           FCOCCl           FCO[CH]Cl + [H]           4.263
methylsulfonyl   CS(=O)(=O)COCCl  CS(=O)(=O)CO[CH]Cl + [H]  4.289